Computed enthalpies of isomers (isolated molecules, 298.15 K)

**C15H22O (±0.7 kcal/mol)**

| isomer | relative enthalpy (kcal/mol) |
| --- | --- |
| OCC[C@@H]1CC[C@@H](Cc2ccccc2)CC1 | 7.0 |
| CC(=O)c1cc(C(C)C)cc(C(C)(C)C)c1 | 0.0 |
| OCc1cccc(CCC2CCCCC2)c1 | 7.1 |

**C7H7F3O4 (±0.2 kcal/mol)**

| isomer | relative enthalpy (kcal/mol) |
| --- | --- |
| O=C(/C=C/[C@H](O)OC(F)(F)F)[C@@H]1CO1 | 0.6 |
| O=C(/C=C/[C@H](O)OC(F)(F)F)[C@H]1CO1 | 0.0 |
| O=C(/C=C\[C@H](O)OC(F)(F)F)[C@H]1CO1 | 0.5 |
| O=C(/C=C\[C@H](O)OC(F)(F)F)[C@@H]1CO1 | 1.1 |